Bond lengths and angles of O=C1NC(=O)[C@@H](B(O)O)[C@H]1O (calculated, isolated molecules, atoms numbered as in the SMILES, hydrogens last):

bond: length (Å)
- O1=C2: 1.204
- C2-N3: 1.383
- N3-C4: 1.381
- C4=O5: 1.211
- C4-C6: 1.512
- C6-B7: 1.594
- B7-O8: 1.356
- B7-O9: 1.353
- C6-C10: 1.523
- C10-O11: 1.417
- C10-C2: 1.531

angle: value (degrees)
- O1-C2-N3: 126.0
- O1-C2-C10: 126.9
- N3-C2-C10: 107.0
- C2-N3-C4: 113.5
- N3-C4-O5: 124.6
- N3-C4-C6: 107.8
- O5-C4-C6: 127.6
- C4-C6-B7: 114.4
- C4-C6-C10: 104.0
- B7-C6-C10: 118.0
- C6-B7-O8: 117.4
- C6-B7-O9: 121.6
- O8-B7-O9: 120.9
- C6-C10-O11: 108.8